## Conformers of O=C(O)C1CCSCC1, computed (gas phase, atoms numbered as in the SMILES, hydrogens last, ±0.004 eV)

conformer: shape | energy above the lowest (eV)
1: O1-C2-O3-H10 1°; O1-C2-C4-C5 -109°; C2 on C4 equatorial | 0.000
2: O1-C2-O3-H10 0°; O1-C2-C4-C5 118°; C2 on C4 equatorial | 0.029
3: O1-C2-O3-H10 0°; O1-C2-C4-C5 -11° | 0.186
4: O1-C2-O3-H10 1°; O1-C2-C4-C5 28° | 0.203
5: O1-C2-O3-H10 179°; O1-C2-C4-C5 -21°; C2 on C4 equatorial | 0.231

19
O=C(O)C1CCSCC1 conformer 1, 0.000 eV
O 1.092 2.401 1.076
C 0.181 2.007 0.396
O -0.603 2.846 -0.317
C -0.221 0.568 0.200
C 0.135 0.136 -1.230
C -0.321 -1.286 -1.520
S 0.465 -2.504 -0.445
C -0.017 -1.767 1.131
C 0.425 -0.317 1.259
H -0.261 3.735 -0.157
H -1.310 0.527 0.299
H -0.338 0.818 -1.938
H 1.216 0.205 -1.365
H -1.405 -1.367 -1.419
H -0.059 -1.572 -2.537
H 0.450 -2.381 1.900
H -1.099 -1.855 1.248
H 0.161 0.057 2.250
H 1.509 -0.253 1.170

19
O=C(O)C1CCSCC1 conformer 2, 0.029 eV
O 2.897 0.985 -0.451
C 1.732 1.140 -0.191
O 1.211 2.356 0.086
C 0.694 0.051 -0.133
C 0.112 -0.062 1.280
C -0.849 -1.236 1.398
S -2.283 -1.069 0.312
C -1.383 -0.864 -1.240
C -0.389 0.286 -1.191
H 1.943 2.982 0.022
H 1.228 -0.871 -0.371
H 0.928 -0.197 1.994
H -0.406 0.862 1.535
H -0.339 -2.175 1.175
H -1.249 -1.306 2.408
H -2.141 -0.686 -2.001
H -0.877 -1.800 -1.487
H 0.085 0.388 -2.170
H -0.914 1.216 -0.975

19
O=C(O)C1CCSCC1 conformer 3, 0.186 eV
O 1.437 -1.639 1.449
C 0.981 -1.616 0.335
O 1.499 -2.353 -0.672
C -0.178 -0.776 -0.137
C -0.908 -0.122 1.040
C -0.315 1.229 1.405
S -0.664 2.473 0.125
C -0.630 1.398 -1.340
C 0.348 0.249 -1.163
H 2.244 -2.837 -0.296
H -0.862 -1.451 -0.657
H -0.857 -0.786 1.903
H -1.959 0.012 0.785
H 0.759 1.145 1.566
H -0.761 1.615 2.318
H -1.632 1.021 -1.549
H -0.332 2.036 -2.169
H 0.523 -0.252 -2.114
H 1.307 0.654 -0.830

19
O=C(O)C1CCSCC1 conformer 4, 0.203 eV
O -1.075 -2.202 -0.564
C -1.509 -1.108 -0.311
O -2.791 -0.911 0.066
C -0.726 0.182 -0.310
C 0.448 0.100 -1.290
C 1.552 1.082 -0.932
S 2.429 0.570 0.575
C 1.049 -0.226 1.451
C -0.265 0.469 1.137
H -3.202 -1.785 0.089
H -1.414 0.974 -0.604
H 0.087 0.298 -2.300
H 0.850 -0.912 -1.286
H 2.306 1.116 -1.715
H 1.155 2.090 -0.806
H 1.288 -0.151 2.510
H 1.000 -1.283 1.188
H -1.042 0.153 1.836
H -0.139 1.544 1.267